# Weakest bonds (computed, gas phase, 298.15 K, from a machine-learned potential, ±0.6 kcal/mol)

molecule	weakest bond	bond dissociation enthalpy (kcal/mol)
O=C(OO)c1ccc(Cc2ccccc2)cc1	O-O	45.3